**Calculated enthalpies of homolysis (gas phase, 298.15 K, some bonds left out, ±0.02 eV)**

CC(O)CC(=O)O

{"bond": "O-H", "radicals_formed": "CC(O)CC([O])=O + [H]", "enthalpy_of_homolysis_ev": 4.826}
{"bond": "C-O", "radicals_formed": "CC(O)C[C]=O + [OH]", "enthalpy_of_homolysis_ev": 4.788}
{"bond": "O-H", "radicals_formed": "CC([O])CC(=O)O + [H]", "enthalpy_of_homolysis_ev": 4.728}
{"bond": "C-H", "radicals_formed": "[CH2]C(O)CC(=O)O + [H]", "enthalpy_of_homolysis_ev": 4.465}
{"bond": "C-O", "radicals_formed": "C[CH]CC(=O)O + [OH]", "enthalpy_of_homolysis_ev": 4.244}
{"bond": "C-H", "radicals_formed": "CC(O)[CH]C(=O)O + [H]", "enthalpy_of_homolysis_ev": 4.190}
{"bond": "C-C", "radicals_formed": "[CH2]C(C)O + O=[C]O", "enthalpy_of_homolysis_ev": 4.157}
{"bond": "C-H", "radicals_formed": "C[C](O)CC(=O)O + [H]", "enthalpy_of_homolysis_ev": 4.073}
{"bond": "C-C", "radicals_formed": "[CH3] + O=C(O)C[CH]O", "enthalpy_of_homolysis_ev": 3.791}
{"bond": "C-C", "radicals_formed": "C[CH]O + [CH2]C(=O)O", "enthalpy_of_homolysis_ev": 3.698}

Cc1cccc2ccc(C#N)cc12

{"bond": "C-C", "radicals_formed": "Cc1cccc2cc[c]cc12 + [C]#N", "enthalpy_of_homolysis_ev": 5.815}
{"bond": "C-H", "radicals_formed": "Cc1cccc2c[c]c(C#N)cc12 + [H]", "enthalpy_of_homolysis_ev": 4.973}
{"bond": "C-H", "radicals_formed": "Cc1cccc2ccc(C#N)[c]c12 + [H]", "enthalpy_of_homolysis_ev": 4.939}
{"bond": "C-H", "radicals_formed": "Cc1cc[c]c2ccc(C#N)cc12 + [H]", "enthalpy_of_homolysis_ev": 4.928}
{"bond": "C-H", "radicals_formed": "Cc1cccc2[c]cc(C#N)cc12 + [H]", "enthalpy_of_homolysis_ev": 4.923}
{"bond": "C-H", "radicals_formed": "Cc1[c]ccc2ccc(C#N)cc12 + [H]", "enthalpy_of_homolysis_ev": 4.896}
{"bond": "C-H", "radicals_formed": "Cc1c[c]cc2ccc(C#N)cc12 + [H]", "enthalpy_of_homolysis_ev": 4.893}
{"bond": "C-C", "radicals_formed": "[CH3] + N#Cc1ccc2ccc[c]c2c1", "enthalpy_of_homolysis_ev": 4.524}
{"bond": "C-H", "radicals_formed": "[CH2]c1cccc2ccc(C#N)cc12 + [H]", "enthalpy_of_homolysis_ev": 3.856}

O=CCC(O)CCl

{"bond": "O-H", "radicals_formed": "[O]C(CCl)CC=O + [H]", "enthalpy_of_homolysis_ev": 4.723}
{"bond": "C-H", "radicals_formed": "O=CCC(O)[CH]Cl + [H]", "enthalpy_of_homolysis_ev": 4.300}
{"bond": "C-O", "radicals_formed": "O=CC[CH]CCl + [OH]", "enthalpy_of_homolysis_ev": 4.175}
{"bond": "C-H", "radicals_formed": "O=C[CH]C(O)CCl + [H]", "enthalpy_of_homolysis_ev": 4.039}
{"bond": "C-H", "radicals_formed": "O=CC[C](O)CCl + [H]", "enthalpy_of_homolysis_ev": 3.975}
{"bond": "C-H", "radicals_formed": "O=[C]CC(O)CCl + [H]", "enthalpy_of_homolysis_ev": 3.926}
{"bond": "C-Cl", "radicals_formed": "[CH2]C(O)CC=O + [Cl]", "enthalpy_of_homolysis_ev": 3.712}
{"bond": "C-C", "radicals_formed": "O=CC[CH]O + [CH2]Cl", "enthalpy_of_homolysis_ev": 3.711}
{"bond": "C-C", "radicals_formed": "[CH]=O + [CH2]C(O)CCl", "enthalpy_of_homolysis_ev": 3.686}
{"bond": "C-C", "radicals_formed": "[CH2]C=O + O[CH]CCl", "enthalpy_of_homolysis_ev": 3.462}

C=CCC(C)NC(C)=O

{"bond": "C-H", "radicals_formed": "[CH]=CCC(C)NC(C)=O + [H]", "enthalpy_of_homolysis_ev": 4.841}
{"bond": "C-H", "radicals_formed": "C=[C]CC(C)NC(C)=O + [H]", "enthalpy_of_homolysis_ev": 4.661}
{"bond": "N-H", "radicals_formed": "C=CCC(C)[N]C(C)=O + [H]", "enthalpy_of_homolysis_ev": 4.634}
{"bond": "C-H", "radicals_formed": "[CH2]C(CC=C)NC(C)=O + [H]", "enthalpy_of_homolysis_ev": 4.430}
{"bond": "C-C", "radicals_formed": "[CH]=C + [CH2]C(C)NC(C)=O", "enthalpy_of_homolysis_ev": 4.394}
{"bond": "C-H", "radicals_formed": "[CH2]C(=O)NC(C)CC=C + [H]", "enthalpy_of_homolysis_ev": 4.264}
{"bond": "C-N", "radicals_formed": "C=CCC(C)[NH] + C[C]=O", "enthalpy_of_homolysis_ev": 4.213}
{"bond": "C-N", "radicals_formed": "C=CC[CH]C + CC([NH])=O", "enthalpy_of_homolysis_ev": 4.187}
{"bond": "C-H", "radicals_formed": "C=CC[C](C)NC(C)=O + [H]", "enthalpy_of_homolysis_ev": 4.080}
{"bond": "C-C", "radicals_formed": "C=CCC(C)N[C]=O + [CH3]", "enthalpy_of_homolysis_ev": 3.814}
{"bond": "C-H", "radicals_formed": "C=C[CH]C(C)NC(C)=O + [H]", "enthalpy_of_homolysis_ev": 3.760}
{"bond": "C-C", "radicals_formed": "C=CC[CH]NC(C)=O + [CH3]", "enthalpy_of_homolysis_ev": 3.671}
{"bond": "C-C", "radicals_formed": "[CH2]C=C + C[CH]NC(C)=O", "enthalpy_of_homolysis_ev": 3.009}

C#Cc1c[nH]c(N(C)C)n1

{"bond": "C-C", "radicals_formed": "[C]#C + CN(C)c1n[c]c[nH]1", "enthalpy_of_homolysis_ev": 6.281}
{"bond": "C-H", "radicals_formed": "[C]#Cc1c[nH]c(N(C)C)n1 + [H]", "enthalpy_of_homolysis_ev": 5.409}
{"bond": "C-H", "radicals_formed": "C#Cc1[c][nH]c(N(C)C)n1 + [H]", "enthalpy_of_homolysis_ev": 5.095}
{"bond": "C-N", "radicals_formed": "C#Cc1c[nH][c]n1 + C[N]C", "enthalpy_of_homolysis_ev": 4.460}
{"bond": "C-H", "radicals_formed": "C#Cc1c[nH]c(N([CH2])C)n1 + [H]", "enthalpy_of_homolysis_ev": 3.951}
{"bond": "N-H", "radicals_formed": "C#CC1=C[N]C(N(C)C)=N1 + [H]", "enthalpy_of_homolysis_ev": 3.250}

COC(=O)C1NC(=O)C1S(C)=O

{"bond": "N-H", "radicals_formed": "COC(=O)C1[N]C(=O)C1S(C)=O + [H]", "enthalpy_of_homolysis_ev": 4.727}
{"bond": "C-O", "radicals_formed": "C[O] + CS(=O)C1C(=O)NC1[C]=O", "enthalpy_of_homolysis_ev": 4.442}
{"bond": "C-H", "radicals_formed": "[CH2]S(=O)C1C(=O)NC1C(=O)OC + [H]", "enthalpy_of_homolysis_ev": 4.436}
{"bond": "C-H", "radicals_formed": "[CH2]OC(=O)C1NC(=O)C1S(C)=O + [H]", "enthalpy_of_homolysis_ev": 4.371}
{"bond": "C-H", "radicals_formed": "COC(=O)C1NC(=O)[C]1S(C)=O + [H]", "enthalpy_of_homolysis_ev": 4.319}
{"bond": "C-C", "radicals_formed": "CO[C]=O + CS(=O)C1[CH]NC1=O", "enthalpy_of_homolysis_ev": 3.929}
{"bond": "C-O", "radicals_formed": "[CH3] + CS(=O)C1C(=O)NC1C([O])=O", "enthalpy_of_homolysis_ev": 3.902}
{"bond": "C-H", "radicals_formed": "COC(=O)[C]1NC(=O)C1S(C)=O + [H]", "enthalpy_of_homolysis_ev": 3.878}
{"bond": "C-S", "radicals_formed": "COC(=O)C1NC(=O)C1[S]=O + [CH3]", "enthalpy_of_homolysis_ev": 2.432}
{"bond": "C-S", "radicals_formed": "COC(=O)C1[CH]C(=O)N1 + C[S]=O", "enthalpy_of_homolysis_ev": 2.342}